**Bond dissociation enthalpies, computed (isolated molecules, 298.15 K, ±0.5 kcal/mol)**

CN(C)C=CCC1CC1:

bond	radicals formed	bond dissociation enthalpy (kcal/mol)
C-N	methyl radical, [CH3] + C[N]C=CCC1CC1	66.6
C-N	C[N]C + [CH]=CCC1CC1	95.0
C-C	[CH]=CN(C)C + [CH2]C1CC1	98.3
C-C	[CH2]C=CN(C)C + [CH]1CC1	81.9
C-H	[CH2]N(C)C=CCC1CC1 + hydrogen atom, [H]	90.8
C-H	CN(C)[C]=CCC1CC1 + hydrogen atom, [H]	106.8
C-H	CN(C)C=[C]CC1CC1 + hydrogen atom, [H]	109.9
C-H	CN(C)C=C[CH]C1CC1 + hydrogen atom, [H]	82.1
C-H	CN(C)C=CC[C]1CC1 + hydrogen atom, [H]	106.6
C-H	CN(C)C=CCC1[CH]C1 + hydrogen atom, [H]	108.7

CCc1ccc(N)nc1:

bond	radicals formed	bond dissociation enthalpy (kcal/mol)
C-C	methyl radical, [CH3] + [CH2]c1ccc(N)nc1	76.9
C-C	ethyl radical, [CH2]C + Nc1cc[c]cn1	103.6
C-N	CCc1cc[c]nc1 + amino radical, [NH2]	104.5
C-H	[CH2]Cc1ccc(N)nc1 + hydrogen atom, [H]	101.5
C-H	C[CH]c1ccc(N)nc1 + hydrogen atom, [H]	87.1
C-H	CCc1[c]cc(N)nc1 + hydrogen atom, [H]	111.8
C-H	CCc1c[c]c(N)nc1 + hydrogen atom, [H]	112.6
N-H	CCc1ccc([NH])nc1 + hydrogen atom, [H]	93.7
C-H	CCc1[c]nc(N)cc1 + hydrogen atom, [H]	107.2